**Tautomers (computed, gas phase, 298.15 K, machine-learned potential, ±0.03 eV)**

tautomer A: tautomer B | ΔH (A to B) (eV) | ΔG (A to B) (eV) | B at equilibrium (%)
- CC(C=C(N)O)CC(C)(C)C: CC(CC(N)=O)CC(C)(C)C | -1.025 | -1.035 | >99
- CC(CC(=N)O)CC(C)(C)C: CC(CC(N)=O)CC(C)(C)C | -0.489 | -0.516 | >99
- N=C(O)c1cccc2c1=NC(C=O)C=2: NC(=O)c1cccc2cc(C=O)[nH]c12 | -2.031 | -2.024 | >99
- N=C(O)C1C=CC=C2C=C(C=O)N=C21: NC(=O)c1cccc2cc(C=O)[nH]c12 | -2.267 | -2.261 | >99
- N=C(O)c1cccc2cc(C=O)[nH]c12: NC(=O)c1cccc2cc(C=O)[nH]c12 | -0.544 | -0.560 | >99
- OC(O)=C1CCO1: O=C(O)C1CCO1 | -1.176 | -1.143 | >99
- COC(=O)C1C=C(O)N([N+](=O)[O-])CC1: COC(=O)C1CCN([N+](=O)[O-])C(=O)C1 | -0.530 | -0.529 | >99
- COC(O)=C1CCN([N+](=O)[O-])C(=O)C1: COC(=O)C1CCN([N+](=O)[O-])C(=O)C1 | -1.139 | -1.107 | >99
- COC(O)=C1C=C(O)N([N+](=O)[O-])CC1: COC(=O)C1CCN([N+](=O)[O-])C(=O)C1 | -1.430 | -1.409 | >99
- C=CC(=C)C=C(O)O: C=CC(=C)CC(=O)O | -0.907 | -0.903 | >99
- C=C1N=CC(CC)=CN1: CCc1cnc(C)nc1 | -1.089 | -1.108 | >99